Conformers, calculated (isolated molecules, atoms numbered as in the SMILES, hydrogens last, ±0.4 kJ/mol)

C=C[C@@H](F)O/C=C/NC(C)=O:

{"conformer": "1", "shape": "C1-C2-C3-F4 115°; C2-C3-O5-C6 167°; C3-O5-C6-C7 14°; C6-C7-N8-C9 177°; C7-N8-C9-C10 178°", "delta_e_kj_per_mol": 0.00}
{"conformer": "2", "shape": "C1-C2-C3-F4 115°; C2-C3-O5-C6 169°; C3-O5-C6-C7 164°; C6-C7-N8-C9 0°; C7-N8-C9-C10 179°", "delta_e_kj_per_mol": 0.32}
{"conformer": "3", "shape": "C1-C2-C3-F4 112°; C2-C3-O5-C6 173°; C3-O5-C6-C7 -144°; C6-C7-N8-C9 179°; C7-N8-C9-C10 -176°", "delta_e_kj_per_mol": 0.57}
{"conformer": "4", "shape": "C1-C2-C3-F4 7°; C2-C3-O5-C6 166°; C3-O5-C6-C7 156°; C6-C7-N8-C9 0°; C7-N8-C9-C10 179°", "delta_e_kj_per_mol": 1.07}
{"conformer": "5", "shape": "C1-C2-C3-F4 6°; C2-C3-O5-C6 170°; C3-O5-C6-C7 -141°; C6-C7-N8-C9 -177°; C7-N8-C9-C10 178°", "delta_e_kj_per_mol": 1.74}

C=C[C@@H](F)O/C=C\NC(C)=O:

{"conformer": "1", "shape": "C1-C2-C3-F4 116°; C2-C3-O5-C6 173°; C3-O5-C6-C7 -153°; C6-C7-N8-C9 179°; C7-N8-C9-C10 -177°", "delta_e_kj_per_mol": 0.00}
{"conformer": "2", "shape": "C1-C2-C3-F4 5°; C2-C3-O5-C6 168°; C3-O5-C6-C7 161°; C6-C7-N8-C9 180°; C7-N8-C9-C10 -180°", "delta_e_kj_per_mol": 0.71}
{"conformer": "3", "shape": "C1-C2-C3-F4 6°; C2-C3-O5-C6 170°; C3-O5-C6-C7 -163°; C6-C7-N8-C9 179°; C7-N8-C9-C10 -178°", "delta_e_kj_per_mol": 1.43}
{"conformer": "4", "shape": "C1-C2-C3-F4 8°; C2-C3-O5-C6 -54°; C3-O5-C6-C7 160°; C6-C7-N8-C9 -179°; C7-N8-C9-C10 180°", "delta_e_kj_per_mol": 2.74}
{"conformer": "5", "shape": "C1-C2-C3-F4 -126°; C2-C3-O5-C6 173°; C3-O5-C6-C7 -154°; C6-C7-N8-C9 180°; C7-N8-C9-C10 -178°", "delta_e_kj_per_mol": 3.22}